Enthalpies of homolysis (calculated, gas phase, 298.15 K, machine-learned potential, ±0.5 kcal/mol)

Cc1ncnnc1CF

bond	radicals formed	enthalpy of homolysis (kcal/mol)
C-H	Cc1n[c]nnc1CF + hydrogen atom, [H]	110.2
C-C	methyl radical, [CH3] + FCc1[c]ncnn1	100.3
C-C	Cc1[c]nncn1 + [CH2]F	99.8
C-F	[CH2]c1nncnc1C + fluorine atom, [F]	99.4
C-H	[CH2]c1ncnnc1CF + hydrogen atom, [H]	92.0
C-H	Cc1ncnnc1[CH]F + hydrogen atom, [H]	89.6

OB(O)COC=CC1CC1

bond	radicals formed	enthalpy of homolysis (kcal/mol)
B-O	hydroxyl radical, [OH] + O[B]COC=CC1CC1	151.1
O-H	[O]B(O)COC=CC1CC1 + hydrogen atom, [H]	116.9
C-C	[CH]=COCB(O)O + [CH]1CC1	112.0
C-H	OB(O)CO[C]=CC1CC1 + hydrogen atom, [H]	109.3
C-H	OB(O)COC=CC1[CH]C1 + hydrogen atom, [H]	108.4
C-H	OB(O)COC=[C]C1CC1 + hydrogen atom, [H]	107.7
C-B	O[B]O + [CH2]OC=CC1CC1	100.8
C-O	[O]CB(O)O + [CH]=CC1CC1	97.3
C-H	OB(O)COC=C[C]1CC1 + hydrogen atom, [H]	95.4
C-H	OB(O)[CH]OC=CC1CC1 + hydrogen atom, [H]	88.5
C-O	[CH2]B(O)O + [O]C=CC1CC1	54.2

CS(=O)(=O)C1CCC(C=O)C1

bond	radicals formed	enthalpy of homolysis (kcal/mol)
C-H	[CH2]S(=O)(=O)C1CCC(C=O)C1 + hydrogen atom, [H]	104.6
C-H	CS(=O)(=O)C1[CH]C(C=O)CC1 + hydrogen atom, [H]	97.7
C-H	CS(=O)(=O)C1[CH]CC(C=O)C1 + hydrogen atom, [H]	97.2
C-H	CS(=O)(=O)C1C[CH]C(C=O)C1 + hydrogen atom, [H]	97.1
C-H	CS(=O)(=O)[C]1CCC(C=O)C1 + hydrogen atom, [H]	96.1
C-H	CS(=O)(=O)C1CCC([C]=O)C1 + hydrogen atom, [H]	89.6
C-H	CS(=O)(=O)C1CC[C](C=O)C1 + hydrogen atom, [H]	87.4
C-C	CS(=O)(=O)C1C[CH]CC1 + formyl radical, [CH]=O	82.1
C-S	methyl radical, [CH3] + O=CC1CCC([S](=O)=O)C1	71.5
C-S	C[S](=O)=O + O=CC1C[CH]CC1	71.0

CC(CC1CC1)CS(C)(=O)=O

bond	radicals formed	enthalpy of homolysis (kcal/mol)
C-H	CC(CC1[CH]C1)CS(C)(=O)=O + hydrogen atom, [H]	109.1
C-H	CC(C[C]1CC1)CS(C)(=O)=O + hydrogen atom, [H]	105.4
C-H	[CH2]S(=O)(=O)CC(C)CC1CC1 + hydrogen atom, [H]	104.7
C-H	[CH2]C(CC1CC1)CS(C)(=O)=O + hydrogen atom, [H]	101.6
C-H	CC([CH]S(C)(=O)=O)CC1CC1 + hydrogen atom, [H]	99.7
C-C	[CH2]C(C)CS(C)(=O)=O + [CH]1CC1	99.1
C-H	CC([CH]C1CC1)CS(C)(=O)=O + hydrogen atom, [H]	97.5
C-H	C[C](CC1CC1)CS(C)(=O)=O + hydrogen atom, [H]	95.2
C-C	C[CH]CC1CC1 + [CH2]S(C)(=O)=O	91.3
C-C	methyl radical, [CH3] + CS(=O)(=O)C[CH]CC1CC1	86.5
C-C	C[CH]CS(C)(=O)=O + [CH2]C1CC1	83.2
C-S	[CH2]C(C)CC1CC1 + C[S](=O)=O	72.5
C-S	CC(CC1CC1)C[S](=O)=O + methyl radical, [CH3]	71.4